Enthalpies of isomers (calculated, isolated molecules, 298.15 K):

C10H12ClN (±0.5 kcal/mol)

isomer: enthalpy above the lowest of these (kcal/mol)
- Cc1ccc([C@H]2C[N@]2CCl)cc1: 21.9
- Cc1ccc([C@H]2N[C@H]2CCl)cc1: 18.1
- CN(C)/C=C/c1cccc(Cl)c1: 15.5
- Nc1ccc([C@H]2C[C@@H]2CCl)cc1: 12.3
- ClC/N=C/CCc1ccccc1: 11.8
- C=C(C)C[C@H](Cl)c1ccncc1: 11.5
- CC/C=N/Cc1ccc(Cl)cc1: 9.7
- ClCC/N=C/Cc1ccccc1: 9.3
- C/C(=C/CCl)c1ccc(N)cc1: 3.3
- Cc1ccc(C(=N)CCCl)cc1: 0.0

C11H23BBrFN2O4 (±0.3 kcal/mol)

- COCCN1C[C@H](C)C[C@@](N)(Br)[C@]1(F)OCCB(O)O: 3.1
- COCCN1C[C@H](C)C[C@](N)(Br)[C@]1(F)OCCB(O)O: 1.8
- COCCN1C[C@H](C)C[C@@](N)(Br)[C@@]1(F)OCCB(O)O: 0.3
- COCCN1C[C@H](C)C[C@](N)(Br)[C@@]1(F)OCCB(O)O: 0.0

C11H23N3 (±0.2 kcal/mol)

- NN[C@H]1CCNCC[C@@H]2CCCC[C@@H]21: 3.9
- NN[C@H]1CCNCC[C@H]2CCCC[C@H]21: 3.3
- NN[C@H]1CCNCC[C@H]2CCCC[C@@H]21: 2.8
- NN[C@H]1CCNCC[C@@H]2CCCC[C@H]21: 0.0

C6H10BrF3O (±0.5 kcal/mol)

- COCCC[C@H](Br)C(F)(F)F: 14.5
- CC(C)[C@H](Br)COC(F)(F)F: 0.0